Conformers, calculated (gas phase, atoms numbered as in the SMILES, hydrogens last, from a machine-learned potential, ±0.1 kcal/mol):

CC(=O)c1c(C=O)ccc(N)c1/C=N\O

conformer,shape,relative energy (kcal/mol)
1,C1-C2-C4-C5 84°; C4-C5-C6-O7 -2°; C9-C10-N11-H22 -14°; C10-C12-C13-N14 -57°; C13-N14-O15-H25 -175°; hydrogen bond N11-H···O15 2.02 Å,0.00
2,C1-C2-C4-C5 76°; C4-C5-C6-O7 1°; C9-C10-N11-H22 14°; C10-C12-C13-N14 53°; C13-N14-O15-H25 173°; hydrogen bond N11-H···O15 1.97 Å,1.15

CC(=O)c1c(C=O)nnnc1/N=C/[C@@H]1C[C@@H]1C/C=N/O

conformer,shape,relative energy (kcal/mol)
1,C1-C2-C4-C5 90°; C4-C5-C6-O7 -6°; N10-C11-N12-C13 40°; N12-C13-C14-C15 11°; C15-C16-C17-C18 -143°,0.00
2,C1-C2-C4-C5 -92°; C4-C5-C6-O7 8°; N10-C11-N12-C13 28°; N12-C13-C14-C15 12°; C15-C16-C17-C18 -149°,1.64
3,C1-C2-C4-C5 100°; C4-C5-C6-O7 -12°; N10-C11-N12-C13 -36°; N12-C13-C14-C15 -153°; C15-C16-C17-C18 -142°,2.06
4,C1-C2-C4-C5 95°; C4-C5-C6-O7 -7°; N10-C11-N12-C13 38°; N12-C13-C14-C15 -148°; C15-C16-C17-C18 87°,2.80
5,C1-C2-C4-C5 -102°; C4-C5-C6-O7 12°; N10-C11-N12-C13 30°; N12-C13-C14-C15 -148°; C15-C16-C17-C18 85°,3.74

CC(=O)c1c(C=O)nnnc1/N=C/[C@@H]1C[C@H]1C/C=N/O

conformer,shape,relative energy (kcal/mol)
1,C1-C2-C4-C5 -98°; C4-C5-C6-O7 7°; N10-C11-N12-C13 -52°; N12-C13-C14-C15 -164°; C15-C16-C17-C18 147°; hydrogen bond O20-H···O3 1.93 Å,0.00
2,C1-C2-C4-C5 -93°; C4-C5-C6-O7 6°; N10-C11-N12-C13 -38°; N12-C13-C14-C15 34°; C15-C16-C17-C18 -83°,4.06
3,C1-C2-C4-C5 95°; C4-C5-C6-O7 -7°; N10-C11-N12-C13 39°; N12-C13-C14-C15 -147°; C15-C16-C17-C18 -85°,4.09
4,C1-C2-C4-C5 94°; C4-C5-C6-O7 -7°; N10-C11-N12-C13 38°; N12-C13-C14-C15 -147°; C15-C16-C17-C18 -83°,4.11

CC(=O)c1c(CCO)cc2c(c1CO)S[C@@H]([N+](=O)[O-])C2

conformer,shape,relative energy (kcal/mol)
1,C1-C2-C4-C5 114°; C4-C5-C6-C7 99°; C5-C6-C7-O8 -52°; C6-C7-O8-H28 -35°; C11-C12-C13-O14 -83°; hydrogen bond O8-H···O3 1.94 Å,0.00
2,C1-C2-C4-C5 113°; C4-C5-C6-C7 99°; C5-C6-C7-O8 -52°; C6-C7-O8-H28 -35°; C11-C12-C13-O14 151°; hydrogen bond O8-H···O3 1.91 Å,0.12
3,C1-C2-C4-C5 122°; C4-C5-C6-C7 98°; C5-C6-C7-O8 -53°; C6-C7-O8-H28 -34°; C11-C12-C13-O14 138°; hydrogen bond O8-H···O3 1.90 Å,0.56
4,C1-C2-C4-C5 53°; C4-C5-C6-C7 70°; C5-C6-C7-O8 -177°; C6-C7-O8-H28 -178°; C11-C12-C13-O14 93°; hydrogen bond O14-H···O3 2.05 Å,1.20
5,C1-C2-C4-C5 -105°; C4-C5-C6-C7 -90°; C5-C6-C7-O8 -62°; C6-C7-O8-H28 76°; C11-C12-C13-O14 85°,1.76